**Proton affinities, computed (isolated molecules, 298.15 K, ±1.9 kJ/mol)**

C=Cn1cnnn1:

ion formed: atom; proton affinity (kJ/mol)
- C=Cn1c[nH+]nn1: N; 865.7
- C=Cn1cn[nH+]n1: N; 861.1

C=Cn1nnc(F)n1:

- C=Cn1n[nH+]c(F)n1: N; 824.4
- C=Cn1nc(F)n[nH+]1: N; 771.1
- C=Cn1nnc(F)[nH+]1: N; 757.5

C=Cn1nnc(NO)n1:

- C=Cn1n[nH+]c(NO)n1: N; 889.2
- C=Cn1nnc(NO)[nH+]1: N; 832.4
- C=Cn1nc(NO)n[nH+]1: N; 815.1
- C=Cn1nnc([NH2+]O)n1: N; 809.8